Reaction energies, calculated (gas phase, 298.15 K, from a machine-learned potential, ±2 kJ/mol):

reaction	type	ΔH (kJ/mol)
C=CN(C)CC(C)C + C ⇌ C=CN(C)C + CC(C)C	exchange of groups with methane	18
C=CN(C)CC(C)C + Br ⇌ CC(C)CN(C)C(C)Br	addition of hydrogen bromide to the C=C bond	-83
C=CN(C)CC(C)C + ClCl ⇌ C=CN(CCl)CC(C)C + Cl	chlorination of a saturated carbon	-137
C=CN(C)CC(C)C + BrBr ⇌ CC(C)CN(C)C(Br)CBr	addition of bromine to the C=C bond	-124
C=CN(C)CC(F)F + BrBr ⇌ CN(CC(F)F)C(Br)CBr	addition of bromine to the C=C bond	-118
C=CN(C)CC(F)F + C ⇌ C=CN(C)C + CC(F)F	exchange of groups with methane	8
C=CN(C)CC(F)F + Br ⇌ CN(CCBr)CC(F)F	addition of hydrogen bromide to the C=C bond	-42
C=CN(C)CC(F)F + C=CC=C ⇌ CN(CC(F)F)C1CC=CCC1	Diels-Alder reaction with 1,3-butadiene	-138